Reaction energies, calculated (gas phase, 298.15 K, ±0.6 kcal/mol)

reaction: type, heat of reaction (kcal/mol)
- CC(=O)CNCCF -> CC(=O)CN=CCF + hydrogen ([H][H]): reverse of the hydrogenation of the C=N bond, 24.6
- CC=NCC(C)=O + fluoromethane (CF) -> CC(=O)CN=CCF + methane (C): reverse of the exchange of groups with methane, -2.1
- CC(=O)C(Cl)N=CCN(C)C + hydrogen chloride (Cl) -> CC(=O)CN=CCN(C)C + chlorine (ClCl): reverse of the chlorination of a saturated carbon, 28.5
- acetone (CC(C)=O) + CN=CCN(C)C -> CC(=O)CN=CCN(C)C + methane (C): reverse of the exchange of groups with methane, -2.8
- CN=C(C)CN=CCNC(C)=O + water (O) -> CC(=O)CN=CCNC(C)=O + methylamine (CN): reverse of the imine formation with methylamine, 1.1
- CC(=O)CNCCNC(C)=O -> CC(=O)CN=CCNC(C)=O + hydrogen ([H][H]): reverse of the hydrogenation of the C=N bond, 22.9